Geometry, computed (gas phase, Å, at the energy minimum)

37
C12H17BrN2O4S
N -1.9084 -0.4217 2.6758
H -2.2990 -1.9955 1.3431
C 0.1966 2.0129 1.2540
C 2.2538 -0.0151 -2.8034
H -2.7318 -0.4855 4.5768
H -3.4955 0.7214 3.5409
C -2.7788 -1.4701 2.1659
C 3.0756 -0.9151 -4.7932
C 0.0577 1.1362 0.0098
C 3.5966 0.0542 -2.5759
H 1.0425 -0.6115 1.9181
Br 0.2328 -0.8452 -4.7660
S 4.5034 -0.5574 -3.9122
H 1.1078 -1.4789 0.3828
H -3.7423 -1.0853 1.8133
H 0.2844 0.2544 -2.3050
C 1.9630 -0.5762 -4.0887
C 0.4393 -1.1097 1.1608
H 4.0928 0.4295 -1.7017
H -1.8657 1.0086 4.2013
H -2.9680 1.7150 1.5221
C -0.5846 -0.1527 0.5710
H -1.1916 -0.6440 -0.1886
O -2.5617 1.0783 0.9271
C -2.5348 0.2538 3.8030
O -0.7023 1.4770 2.2347
N 1.2208 0.3806 -1.9574
C 1.3737 0.8860 -0.6946
O 3.1710 -1.4659 -6.0176
O 2.4638 1.0786 -0.1927
H 1.2065 1.9668 1.6542
H 2.2774 -1.5960 -6.3562
H -2.9585 -2.1862 2.9657
H -0.6417 1.5912 -0.6906
H -0.0477 -1.9596 1.6310
H -0.0652 3.0504 1.0513
C -1.4817 0.4765 1.6413
SMILES: C[C@@H]1[C@H](C(=O)Nc2csc(O)c2Br)CO[C@]1(O)N(C)C

39
C12H20N4O3
H -1.2889 4.0714 0.0533
O 1.5839 -0.7249 0.0509
H -1.5953 2.6784 1.0776
H -0.3208 3.8367 1.5114
H -2.5536 -3.4414 -0.6852
C -1.3528 -4.6534 -3.3640
C -2.4215 -4.6083 -2.5170
C 0.9900 3.4484 -0.8740
H 2.4606 0.8878 -0.8209
C -0.5600 -1.8890 0.1407
H -3.3790 -5.0930 -2.5319
N 0.0967 2.5496 -0.1564
C -0.8047 -3.3265 -1.8039
N -0.3326 -3.8406 -2.9096
H 0.8360 -2.1996 -1.2987
H 0.2497 0.4321 3.2090
C 0.7802 1.4399 0.5179
O -1.6635 -2.1166 0.6191
H 0.3886 4.0942 -1.5121
C 1.8111 1.9015 1.5578
C -0.2403 0.4307 1.1036
C -0.6213 0.5737 2.5720
C 0.4083 -0.9432 0.8310
N -0.0996 -2.4355 -1.0072
H 0.8240 0.5294 -1.4356
H 0.7155 -1.4208 1.7624
N -2.0543 -3.7430 -1.5073
H 2.7077 0.1727 1.5638
H -1.2492 -5.2192 -4.2717
H 2.5426 2.5516 1.0696
C -0.8128 3.3170 0.6779
H 1.3199 2.4817 2.3379
H 1.5919 4.0922 -0.2195
H 1.6647 2.8854 -1.5158
H -1.3623 -0.1847 2.8214
H -1.1367 0.5145 0.4863
O 2.4729 0.8356 2.2206
H -1.0525 1.5482 2.7907
C 1.4576 0.5671 -0.5439
SMILES: C[C@@H]1[C@@H](C(=O)Nc2ncc[nH]2)OC[C@@]1(CO)N(C)C

39
C12H20N4O3
C 3.2541 2.0755 0.7763
N -1.8118 -0.7983 -1.6116
C 0.3706 -1.3523 -0.7191
H 1.5852 2.0300 2.8411
H -0.2251 1.3674 1.6510
H 4.1640 2.1298 1.3743
C 0.9177 -0.9273 0.6628
C -5.2876 -1.3426 -1.4981
H -5.9330 0.1569 -2.9683
C 2.1450 1.1054 2.6450
H 2.4622 -1.5634 2.0560
H 3.0668 1.1434 3.2249
N -3.8292 -0.0014 -2.5850
H -3.6644 -2.2986 -0.4095
C 1.3395 0.5483 0.4191
H 2.7183 3.0251 0.8637
H -0.4342 3.2465 0.2034
H 1.6984 -2.8665 1.1366
C 1.7113 0.4963 -1.0610
H 2.7107 0.0690 -1.1791
H 0.1166 -0.9890 1.4010
O 0.7346 -0.3496 -1.6597
C 2.0602 -1.8394 1.0852
O -1.6570 -2.3685 0.0316
H -0.7207 1.0138 -0.0060
N -4.0037 -1.6330 -1.0860
H 1.5538 0.2638 3.0039
N 2.4803 0.9311 1.2434
H 3.5518 1.9396 -0.2606
C -3.1898 -0.8007 -1.7706
C -1.1331 -1.5602 -0.7239
C 0.0916 1.4150 0.6056
H -1.2770 -0.1685 -2.1904
H 1.6583 1.4609 -1.5574
O 0.3866 2.7523 0.2285
H -6.1424 -1.8608 -1.1069
H 2.8788 -1.7972 0.3672
C -5.1571 -0.3420 -2.4165
H 0.8096 -2.3108 -1.0108
SMILES: C[C@@H]1[C@@H](C(=O)Nc2ncc[nH]2)OC[C@]1(CO)N(C)C